## Conformers of CC(=O)O[C@@H](C)Cc1ccccc1CO[C@@H]1CCC[C@H](C(C)=O)N1 (computed, gas phase, atoms numbered as in the SMILES, hydrogens last, ±0.4 kJ/mol)

conformer: shape | relative energy (kJ/mol)
1: C1-C2-O4-C5 179°; C2-O4-C5-C6 80°; O4-C5-C7-C8 -70°; C5-C7-C8-C9 69°; C12-C13-C14-O15 -104°; O15 on C16 equatorial; C21 on C20 equatorial | 0.00
2: C1-C2-O4-C5 178°; C2-O4-C5-C6 86°; O4-C5-C7-C8 62°; C5-C7-C8-C9 77°; C12-C13-C14-O15 114°; O15 on C16 equatorial; C21 on C20 equatorial | 4.31
3: C1-C2-O4-C5 178°; C2-O4-C5-C6 157°; O4-C5-C7-C8 170°; C5-C7-C8-C9 -71°; C12-C13-C14-O15 -121°; O15 on C16 equatorial; C21 on C20 equatorial | 6.79
4: C1-C2-O4-C5 177°; C2-O4-C5-C6 128°; O4-C5-C7-C8 -176°; C5-C7-C8-C9 96°; C12-C13-C14-O15 92° | 7.10
5: C1-C2-O4-C5 -179°; C2-O4-C5-C6 156°; O4-C5-C7-C8 -73°; C5-C7-C8-C9 64°; C12-C13-C14-O15 -110°; O15 on C16 equatorial; C21 on C20 equatorial | 10.84